# Computed enthalpies of homolysis of NCc1ccc2ccc(O)nc2c1 (isolated molecules, 298.15 K, ±2 kJ/mol)

bond	radicals formed	enthalpy of homolysis (kJ/mol)
C-O	NCc1ccc2cc[c]nc2c1 + hydroxyl radical, [OH]	480.5
C-H	NCc1[c]c2nc(O)ccc2cc1 + hydrogen atom, [H]	480.2
C-H	NCc1ccc2c[c]c(O)nc2c1 + hydrogen atom, [H]	480.1
C-H	NCc1[c]cc2ccc(O)nc2c1 + hydrogen atom, [H]	473.3
C-H	NCc1ccc2[c]cc(O)nc2c1 + hydrogen atom, [H]	472.5
C-H	NCc1c[c]c2ccc(O)nc2c1 + hydrogen atom, [H]	471.3
N-H	[NH]Cc1ccc2ccc(O)nc2c1 + hydrogen atom, [H]	419.7
O-H	NCc1ccc2ccc([O])nc2c1 + hydrogen atom, [H]	404.4
C-C	[CH2]N + Oc1ccc2cc[c]cc2n1	400.4
C-H	N[CH]c1ccc2ccc(O)nc2c1 + hydrogen atom, [H]	328.5
C-N	amino radical, [NH2] + [CH2]c1ccc2ccc(O)nc2c1	304.5